Enthalpies of isomers of C8H12O5, computed (isolated molecules, 298.15 K, from a machine-learned potential, ±1 kJ/mol)

isomer,relative enthalpy (kJ/mol)
COC[C@@H]1COC(=O)[C@@H]1CC(=O)O,2.6
COC[C@@H]1COC(=O)[C@H]1CC(=O)O,0.0